Conformers (calculated, gas phase, atoms numbered as in the SMILES, hydrogens last, ±0.004 eV):

**C[C@H]1C[C@H](C(C)(C)C)CC[C@H]2CSCC[C@@H]2S1**

conformer,shape,energy above the lowest (eV)
1,C3-C4-C5-C6 -179°; C10 on C11 equatorial; S17 on C16 equatorial,0.000
2,C3-C4-C5-C6 49°; C10 on C11 equatorial; S17 on C16 equatorial,0.051
3,C3-C4-C5-C6 157°; C10 on C11 equatorial; S17 on C16 equatorial,0.098
4,C3-C4-C5-C6 64°; C10 on C11 equatorial; S17 on C16 equatorial,0.144
5,C3-C4-C5-C6 -179°,0.209

**C[C@H]1C[C@H](C(C)(C)C)CC[C@@H]2CSCC[C@@H]2S1**

conformer,shape,energy above the lowest (eV)
1,C3-C4-C5-C6 -59°; C10 on C11 axial; S17 on C16 equatorial,0.000
2,C3-C4-C5-C6 177°,0.249
3,C3-C4-C5-C6 -71°,0.271

**C[C@H]1C[C@@H](C(C)(C)C)CC[C@H]2CSCC[C@H]2S1**

conformer,shape,energy above the lowest (eV)
1,C3-C4-C5-C6 59°; C10 on C11 equatorial; S17 on C16 axial,0.000
2,C3-C4-C5-C6 180°,0.047
3,C3-C4-C5-C6 -57°; C10 on C11 axial; S17 on C16 equatorial,0.082
4,C3-C4-C5-C6 -53°,0.137
5,C3-C4-C5-C6 -57°,0.214

**CC(C)[C@H]1C[C@H](C)C[C@H](N(C)C)C1**

conformer,shape,energy above the lowest (eV)
1,C1-C2-C4-C5 58°; C8-C9-N10-C11 -73°; C2 on C4 axial; C7 on C6 equatorial; N10 on C9 equatorial,0.000
2,C1-C2-C4-C5 -52°; C8-C9-N10-C11 -70°; C2 on C4 axial; C7 on C6 equatorial; N10 on C9 equatorial,0.155
3,C1-C2-C4-C5 -54°; C8-C9-N10-C11 75°; C2 on C4 axial; C7 on C6 equatorial; N10 on C9 equatorial,0.157
4,C1-C2-C4-C5 157°; C8-C9-N10-C11 175°; C2 on C4 axial; C7 on C6 equatorial; N10 on C9 equatorial,0.157
5,C1-C2-C4-C5 59°; C8-C9-N10-C11 60°,0.166